Reaction enthalpies from bond strengths, computed (isolated molecules, 298.15 K, bond dissociation enthalpies in kcal/mol, ±0.5 kcal/mol)

CC(=O)C1COC(=O)C1 + OO → CO + O=C1CC(C(=O)O)CO1; broken C-C in CC(=O)C1COC(=O)C1 85.8, O-O in OO 50.1; formed C-O in CO 91.8, C-O in O=C1CC(C(=O)O)CO1 110.3; ΔH 135.9 - 202.1 = -66.2 kcal/mol

COC1CCC(C(N)=O)CC1 + CCl → CNC(=O)C1CCC(OC)CC1 + Cl; broken N-H in COC1CCC(C(N)=O)CC1 111.9, C-Cl in CCl 83.6; formed N-C in CNC(=O)C1CCC(OC)CC1 94.7, H-Cl in Cl 103.0; ΔH 195.5 - 197.7 = -2.2 kcal/mol

CC(=O)CNCN + OO → CC(=O)CO + NCNO; broken C-N in CC(=O)CNCN 77.9, O-O in OO 50.1; formed C-O in CC(=O)CO 90.4, N-O in NCNO 63.6; ΔH 128.0 - 154.0 = -26.0 kcal/mol